Bonds broken and formed (calculated, isolated molecules, 298.15 K, bond dissociation enthalpies in kJ/mol, machine-learned potential, ±2 kJ/mol):

CN(C)CCCCCBr + water (O) → CN(C)CCCO + bromoethane (CCBr)
Broken: C-C in CN(C)CCCCCBr 365.2, O-H in water (O) 496.4
Formed: C-O in CN(C)CCCO 407.7, C-H in bromoethane (CCBr) 416.6
ΔH = 861.6 - 824.3 = 37.3 kJ/mol

CN(C)CCCCCC#N + hydrogen sulfide (S) → CN(C)CCCS + CCC#N
Broken: C-C in CN(C)CCCCCC#N 380.6, S-H in hydrogen sulfide (S) 380.5
Formed: C-S in CN(C)CCCS 316.8, C-H in CCC#N 430.4
ΔH = 761.1 - 747.2 = 13.9 kJ/mol

CN(C)CCCCCC=O + hydrogen peroxide (OO) → water (O) + CN(C)CCCCCC(=O)O
Broken: H-C in CN(C)CCCCCC=O 371.0, O-O in hydrogen peroxide (OO) 209.5
Formed: H-O in water (O) 496.4, C-O in CN(C)CCCCCC(=O)O 459.1
ΔH = 580.5 - 955.5 = -375.0 kJ/mol

CN(C)CCCCCCN + hydrogen ([H][H]) → CCCCCN + trimethylamine (CN(C)C)
Broken: C-C in CN(C)CCCCCCN 336.8, H-H in hydrogen ([H][H]) 435.4
Formed: C-H in CCCCCN 424.5, C-H in trimethylamine (CN(C)C) 386.8
ΔH = 772.2 - 811.3 = -39.1 kJ/mol

CN(C)CCCCCCl + chlorine (ClCl) → hydrogen chloride (Cl) + CN(C)CC(Cl)CCCCl
Broken: H-C in CN(C)CCCCCCl 410.7, Cl-Cl in chlorine (ClCl) 242.0
Formed: H-Cl in hydrogen chloride (Cl) 431.1, C-Cl in CN(C)CC(Cl)CCCCl 357.2
ΔH = 652.7 - 788.3 = -135.6 kJ/mol